## Enthalpies of homolysis of CC(=O)CCC(=O)C=O (calculated, isolated molecules, 298.15 K, ±0.02 eV)

bond: radicals formed | enthalpy of homolysis (eV)
- C-H: [CH2]C(=O)CCC(=O)C=O + hydrogen atom, [H] | 4.186
- C-H: CC(=O)[CH]CC(=O)C=O + hydrogen atom, [H] | 4.038
- C-H: CC(=O)C[CH]C(=O)C=O + hydrogen atom, [H] | 3.999
- C-H: CC(=O)CCC(=O)[C]=O + hydrogen atom, [H] | 3.851
- C-C: methyl radical, [CH3] + O=[C]CCC(=O)C=O | 3.739
- C-C: [CH2]CC(C)=O + O=[C]C=O | 3.697
- C-C: acetyl radical, C[C]=O + [CH2]CC(=O)C=O | 3.690
- C-C: [CH2]C(C)=O + [CH2]C(=O)C=O | 3.420
- C-C: CC(=O)CC[C]=O + formyl radical, [CH]=O | 3.189